**Conformers (calculated, isolated molecules, atoms numbered as in the SMILES, hydrogens last, machine-learned potential, ±0.004 eV)**

CO[C@H]1CCCN[C@H]2CCC[C@H](NCc3ccccc3)[C@@H]21:

conformer	shape	ΔE (eV)
1	C1-O2-C3-C4 84°; C11-C12-N13-C14 72°; C12-N13-C14-C15 167°; N13-C14-C15-C16 74°; N7 on C8 equatorial; N13 on C12 axial; C3 on C21 equatorial	0.000
2	C1-O2-C3-C4 -48°; C11-C12-N13-C14 67°; C12-N13-C14-C15 -96°; N13-C14-C15-C16 -42°; N7 on C8 equatorial; N13 on C12 axial; C3 on C21 equatorial; hydrogen bond N13-H···O2 2.28 Å	0.096
3	C1-O2-C3-C4 79°; C11-C12-N13-C14 170°; C12-N13-C14-C15 -174°; N13-C14-C15-C16 44°; N7 on C8 equatorial; N13 on C12 axial; C3 on C21 equatorial	0.132
4	C1-O2-C3-C4 74°; C11-C12-N13-C14 165°; C12-N13-C14-C15 -74°; N13-C14-C15-C16 -15°; N7 on C8 equatorial; N13 on C12 axial; C3 on C21 equatorial	0.146
5	C1-O2-C3-C4 85°; C11-C12-N13-C14 78°; C12-N13-C14-C15 174°; N13-C14-C15-C16 60°; hydrogen bond N13-H···O2 2.14 Å	0.149

CO[C@H]1CCCN[C@H]2CCC[C@@H](NCc3ccccc3)[C@H]21:

conformer	shape	ΔE (eV)
1	C1-O2-C3-C4 70°; C11-C12-N13-C14 -70°; C12-N13-C14-C15 -57°; N13-C14-C15-C16 -80°; N7 on C8 equatorial; N13 on C12 equatorial; C3 on C21 axial	0.000
2	C1-O2-C3-C4 65°; C11-C12-N13-C14 179°; C12-N13-C14-C15 64°; N13-C14-C15-C16 48°; N7 on C8 equatorial; N13 on C12 equatorial; C3 on C21 axial	0.062
3	C1-O2-C3-C4 75°; C11-C12-N13-C14 -72°; C12-N13-C14-C15 -168°; N13-C14-C15-C16 -67°; N7 on C8 equatorial; N13 on C12 equatorial; C3 on C21 axial	0.103
4	C1-O2-C3-C4 78°; C11-C12-N13-C14 -67°; C12-N13-C14-C15 75°; N13-C14-C15-C16 -127°; N7 on C8 axial; N13 on C12 axial; C3 on C21 equatorial; hydrogen bond N13-H···N7 2.19 Å	0.106
5	C1-O2-C3-C4 76°; C11-C12-N13-C14 -64°; C12-N13-C14-C15 93°; N13-C14-C15-C16 35°; N7 on C8 equatorial; N13 on C12 equatorial; C3 on C21 axial	0.120

CO[C@H]1CCCN[C@H]2CCC[C@@H](NCc3ccccc3)[C@@H]21:

conformer	shape	ΔE (eV)
1	C1-O2-C3-C4 70°; C11-C12-N13-C14 64°; C12-N13-C14-C15 -174°; N13-C14-C15-C16 107°; N7 on C8 equatorial; N13 on C12 equatorial; C3 on C21 equatorial	0.000
2	C1-O2-C3-C4 65°; C11-C12-N13-C14 -89°; C12-N13-C14-C15 -180°; N13-C14-C15-C16 -48°; N7 on C8 equatorial; N13 on C12 equatorial; C3 on C21 equatorial; hydrogen bond N13-H···O2 2.25 Å	0.007
3	C1-O2-C3-C4 152°; C11-C12-N13-C14 -72°; C12-N13-C14-C15 -56°; N13-C14-C15-C16 -73°; N7 on C8 equatorial; N13 on C12 equatorial; C3 on C21 equatorial	0.033
4	C1-O2-C3-C4 151°; C11-C12-N13-C14 -74°; C12-N13-C14-C15 91°; N13-C14-C15-C16 -142°; N7 on C8 equatorial; N13 on C12 equatorial; C3 on C21 equatorial	0.086
5	C1-O2-C3-C4 80°; C11-C12-N13-C14 66°; C12-N13-C14-C15 167°; N13-C14-C15-C16 -108°; N7 on C8 equatorial; N13 on C12 equatorial; C3 on C21 equatorial; hydrogen bond N13-H···O2 2.12 Å	0.112

O=C(O)CCO/C=C\c1ccc(F)cc1:

conformer	shape	ΔE (eV)
1	O1-C2-O3-H16 0°; O1-C2-C4-C5 -35°; C2-C4-C5-O6 -69°; C4-C5-O6-C7 168°; C5-O6-C7-C8 170°	0.000
2	O1-C2-O3-H16 0°; O1-C2-C4-C5 -2°; C2-C4-C5-O6 179°; C4-C5-O6-C7 179°; C5-O6-C7-C8 176°	0.004
3	O1-C2-O3-H16 0°; O1-C2-C4-C5 28°; C2-C4-C5-O6 76°; C4-C5-O6-C7 -95°; C5-O6-C7-C8 175°	0.006
4	O1-C2-O3-H16 1°; O1-C2-C4-C5 25°; C2-C4-C5-O6 65°; C4-C5-O6-C7 170°; C5-O6-C7-C8 161°	0.015
5	O1-C2-O3-H16 0°; O1-C2-C4-C5 -4°; C2-C4-C5-O6 -178°; C4-C5-O6-C7 -79°; C5-O6-C7-C8 162°	0.018

CO[C@H](N)c1nn[nH]n1:

conformer	shape	ΔE (eV)
1	C1-O2-C3-N4 -170°; O2-C3-N4-H14 52°; O2-C3-C5-N6 75°	0.000
2	C1-O2-C3-N4 63°; O2-C3-N4-H14 -77°; O2-C3-C5-N6 91°	0.035
3	C1-O2-C3-N4 64°; O2-C3-N4-H14 -75°; O2-C3-C5-N6 -82°	0.067
4	C1-O2-C3-N4 -67°; O2-C3-N4-H14 -79°; O2-C3-C5-N6 -84°	0.073
5	C1-O2-C3-N4 58°; O2-C3-N4-H14 -148°; O2-C3-C5-N6 142°; hydrogen bond N4-H···N6 2.24 Å	0.092